Electron affinities of radicals (computed, gas phase, 298.15 K, ±0.5 kcal/mol)

radical	anion	electron affinity (kcal/mol)
[CH2]C(=O)NC1CCCC(SC)C1	[CH2-]C(=O)NC1CCCC(SC)C1	39.2
[NH]c1ccc(COCOCc2cccs2)cc1	[NH-]c1ccc(COCOCc2cccs2)cc1	44.2
[O]CC#CCC1CC1	[O-]CC#CCC1CC1	48.2
[CH2]S(=O)(=O)c1cccc2ccc(C(C)C)cc12	[CH2-]S(=O)(=O)c1cccc2ccc(C(C)C)cc12	56.4
CSC1CCCC([N]C(C)=O)C1	CSC1CCCC([N-]C(C)=O)C1	66.6